Computed positions (Å) and forces (eV/Å, ±0.009), distorted molecules. Atoms in the order of the SMILES, hydrogens last

CC(=O)CCN(C)/C=C/O

Energy above the relaxed shape: 3.774 eV

23
positions, forces
C -0.284 -2.924 -0.798 -2.752 -4.371 -1.967
C -0.987 -1.743 -1.208 6.951 1.839 -0.982
O -2.084 -1.450 -1.060 -5.420 0.880 0.502
C 0.107 -0.652 -1.802 -5.641 0.143 3.117
C -0.191 0.633 -1.018 -2.298 1.444 -1.776
N 0.121 0.507 0.338 5.003 -0.280 1.925
C 1.674 0.518 0.517 -4.519 7.763 2.459
C -0.455 1.361 1.237 -7.865 -2.577 -4.537
C -0.177 1.891 2.337 5.902 4.867 4.430
O -0.898 2.749 3.150 0.640 -0.875 -0.235
H 0.292 -3.392 -1.594 0.074 0.324 -0.219
H 0.319 -2.834 -0.012 2.703 1.267 3.082
H -0.975 -3.717 -0.449 -0.048 0.319 -0.330
H 1.025 -1.068 -1.828 3.054 -0.792 -0.064
H -0.352 -0.496 -2.699 -0.391 0.456 -3.078
H 0.308 1.463 -1.608 -0.304 -0.263 1.034
H -1.365 0.930 -0.951 2.514 -1.080 -1.030
H 2.006 -0.024 -0.185 2.943 -4.124 -4.816
H 1.906 0.281 1.492 0.585 -0.898 1.861
H 2.053 1.701 0.359 -0.856 -3.001 0.237
H -1.695 1.334 1.052 2.877 0.200 0.240
H 0.927 2.217 2.482 -1.585 -1.232 0.277
H -1.798 2.598 2.939 -1.569 -0.010 -0.127

NC[C@H]1C=C[C@H](C(F)(F)F)C=C1

Energy above the relaxed shape: 0.663 eV

22
positions, forces
N 1.767 0.927 -2.007 0.030 -0.032 0.010
C 2.383 0.373 -0.813 -0.006 0.087 -0.009
C 1.409 -0.130 0.277 -0.361 -0.018 -0.040
C 0.575 0.997 0.797 -2.964 1.368 0.494
C -0.820 1.143 0.781 6.572 -8.096 -3.529
C -1.583 -0.071 0.159 -0.346 1.339 0.660
C -2.612 -0.540 1.173 0.023 -0.072 -0.117
F -3.403 0.468 1.565 -0.011 0.006 0.006
F -3.409 -1.485 0.656 -0.061 -0.059 0.027
F -2.049 -1.053 2.270 -0.020 0.004 -0.006
C -0.758 -1.232 -0.317 0.259 0.390 0.196
C 0.572 -1.254 -0.245 -0.013 -0.055 -0.018
H 1.170 1.705 -1.761 -0.016 0.026 0.013
H 1.169 0.237 -2.442 -0.008 -0.010 -0.009
H 3.027 -0.454 -1.113 -0.006 -0.017 0.009
H 3.030 1.136 -0.377 -0.013 -0.012 -0.003
H 2.034 -0.509 1.095 -0.029 0.037 0.014
H 1.106 1.838 1.227 0.260 -0.009 0.010
H -1.290 1.899 1.118 -3.198 5.200 2.327
H -2.187 0.313 -0.669 -0.051 -0.092 -0.039
H -1.295 -2.079 -0.722 -0.055 0.032 0.012
H 1.102 -2.127 -0.607 0.012 -0.015 -0.005

FC(F)(F)c1ccc(COCOC[SiH3])cc1

Energy above the relaxed shape: 7.039 eV

29
positions, forces
F -1.719 -0.791 4.240 -2.669 -4.663 0.820
C -1.101 0.090 3.627 1.987 4.199 -0.572
F -0.474 0.733 4.590 4.027 0.236 2.188
F -1.903 1.099 3.354 -3.216 0.858 -2.590
C -0.253 -0.209 2.425 -1.692 -0.626 0.913
C -0.381 -1.406 1.744 -5.337 -2.256 4.190
C 0.276 -1.771 0.683 2.412 6.860 3.009
C 1.157 -0.872 0.210 2.302 -6.658 -7.730
C 1.997 -1.214 -1.194 2.633 1.758 8.737
O 2.082 -0.212 -2.003 -2.252 2.526 -5.169
C 1.039 -0.317 -3.029 -2.568 -3.581 3.350
O -0.380 -0.118 -2.522 2.414 0.133 0.368
C -0.587 1.250 -1.944 8.115 0.578 -6.041
Si -2.086 1.288 -1.121 -4.265 1.335 -0.329
C 1.198 0.248 0.705 3.648 14.419 4.756
C 0.477 0.768 1.862 2.376 -1.362 -0.390
H -1.247 -2.129 2.075 1.847 1.409 -0.268
H 0.046 -2.549 0.297 -2.331 -9.633 -5.032
H 1.620 -2.090 -1.382 -2.276 -4.602 -2.585
H 3.018 -1.397 -0.797 -0.338 -0.084 -0.205
H 1.258 0.342 -3.769 0.610 2.034 -2.020
H 0.927 -1.430 -3.370 0.605 2.125 0.401
H 0.537 1.559 -1.529 -3.305 -0.566 -0.145
H -0.516 1.857 -3.015 -0.813 -0.567 2.752
H -2.318 2.677 -0.715 -0.088 0.227 0.131
H -2.026 0.487 0.003 -0.126 -1.343 1.608
H -3.227 0.922 -2.122 0.967 0.112 0.916
H 2.041 1.184 0.429 -2.245 -3.103 -0.066
H 0.825 1.589 2.499 -0.422 0.233 -0.998

CC(=O)N[C@@H](F)Cc1ccc(Cl)cc1

Energy above the relaxed shape: 11.349 eV

25
positions, forces
C -3.402 0.973 0.566 -1.284 -1.862 -3.576
C -2.768 -0.301 1.157 1.726 10.587 -6.528
O -3.108 -1.033 1.910 -6.359 -7.895 8.011
N -1.555 -0.314 0.770 8.536 -2.368 -2.715
C -0.709 -1.418 1.083 1.123 5.783 11.797
F -0.733 -2.362 0.347 0.385 -7.072 -7.639
C 0.863 -0.852 1.420 -0.290 -5.511 -6.474
C 1.455 -0.244 -0.044 -4.905 -13.338 11.184
C 1.873 -1.034 -0.923 2.893 -3.886 -9.548
C 2.341 -0.512 -2.162 -0.967 3.733 -2.356
C 2.287 1.063 -2.464 -3.346 -10.315 13.138
Cl 2.823 1.899 -3.556 3.351 5.197 -7.717
C 1.977 1.549 -1.118 2.883 8.900 -8.553
C 1.536 0.924 -0.082 -0.477 17.204 5.963
H -3.084 1.959 0.318 2.016 0.501 0.860
H -3.701 0.721 -0.528 0.141 -0.260 1.628
H -4.276 1.122 1.041 -3.267 0.423 1.618
H -0.871 0.134 0.194 -1.679 2.257 -1.025
H -1.120 -1.867 2.077 0.946 1.341 -0.888
H 1.458 -1.899 1.414 -1.261 2.312 0.775
H 1.037 -0.282 2.261 0.020 1.361 1.551
H 1.693 -2.049 -1.124 -0.133 -1.493 1.153
H 2.404 -1.090 -3.092 0.431 -0.350 0.758
H 2.160 2.883 -1.282 -0.831 -3.795 1.429
H 1.334 1.582 0.940 0.350 -1.451 -2.847

COC[C@@H](N)C(=O)NCOC(C)=O

Energy above the relaxed shape: 0.452 eV

27
positions, forces
C -0.397 -4.570 1.212 1.077 -0.964 0.615
O 0.397 -3.389 1.169 -1.351 -0.141 -0.138
C -0.485 -2.255 1.029 2.412 -0.127 -0.542
C 0.467 -1.073 0.940 -0.876 1.651 0.344
N 1.324 -1.181 -0.250 -0.711 -0.016 0.750
C -0.449 0.222 0.890 2.498 -2.750 -3.460
O -1.040 0.614 1.817 -1.926 1.408 3.515
N -0.542 0.720 -0.361 -0.098 0.886 -1.660
C -1.337 1.897 -0.643 0.266 -0.544 2.832
O -0.566 3.104 -0.586 0.367 -0.143 -0.668
C 0.302 3.233 -1.636 -0.207 0.383 0.601
C 1.094 4.502 -1.496 -0.520 0.279 -0.586
O 0.413 2.429 -2.521 -0.124 -0.154 0.007
H 0.299 -5.438 1.370 -0.572 0.829 -0.575
H -0.989 -4.682 0.294 0.120 -0.087 0.270
H -1.033 -4.599 2.108 -0.180 0.330 -0.313
H -1.063 -2.319 0.110 -0.135 -0.165 -0.165
H -1.115 -2.168 1.874 -0.751 0.102 0.900
H 1.006 -0.910 1.896 -0.100 -0.587 -0.429
H 1.669 -2.127 -0.269 0.156 -0.261 -0.098
H 2.113 -0.585 -0.085 0.489 0.211 -0.191
H 0.013 0.304 -1.125 -0.428 0.284 0.937
H -2.093 1.986 0.185 0.797 0.029 -0.944
H -1.784 1.813 -1.577 -0.710 -0.140 -1.575
H 1.558 4.743 -2.458 0.095 -0.212 0.393
H 0.413 5.323 -1.237 0.272 -0.257 0.153
H 1.822 4.360 -0.706 0.142 0.154 0.024

CC(C)c1cncs1

Energy above the relaxed shape: 0.808 eV

17
positions, forces
C 1.878 -0.382 -0.281 2.669 0.145 -1.265
C 0.509 -0.783 0.063 -2.876 -0.090 0.964
C 0.371 -1.124 1.584 0.194 1.827 -1.438
C -0.492 0.303 -0.261 -0.886 -1.220 -2.264
C -1.525 0.183 -1.202 -1.290 -0.819 0.065
N -2.414 1.307 -1.336 2.016 -2.115 0.022
C -1.886 2.207 -0.619 -0.162 3.669 1.580
S -0.406 1.898 0.339 -1.430 0.073 -0.760
H 2.023 -0.183 -1.400 -0.310 -0.282 1.533
H 2.577 -1.202 0.002 -0.297 0.497 -0.293
H 2.252 0.520 0.258 -0.551 -0.540 -0.293
H 0.151 -1.670 -0.517 0.557 0.581 0.355
H 1.018 -1.905 1.738 1.536 -1.968 0.799
H -0.591 -1.375 1.938 -1.241 -0.391 -0.157
H 0.682 -0.285 2.188 0.311 0.339 0.079
H -1.898 -0.735 -1.786 1.205 1.326 1.213
H -2.344 3.222 -0.502 0.551 -1.031 -0.141

C#C/C=C(/C)CC#N

Energy above the relaxed shape: 2.720 eV

15
positions, forces
C 0.107 3.171 0.155 9.107 18.223 1.848
C -0.353 2.196 -0.005 -6.514 -13.800 -1.879
C -0.986 0.974 -0.053 -0.089 -5.670 -0.792
C -0.371 -0.317 0.021 -0.619 5.159 1.410
C -1.078 -1.591 0.078 -3.008 5.292 -7.132
C 1.071 -0.325 0.326 -1.951 -6.633 -0.388
C 1.755 -1.178 -0.634 0.916 0.017 -1.312
N 2.270 -1.824 -1.451 -0.307 0.213 0.542
H 0.676 4.203 0.140 -1.736 -2.934 0.245
H -2.030 0.878 -0.326 -0.189 0.585 0.285
H -2.135 -1.259 -0.182 0.898 -1.098 0.569
H -0.731 -2.096 -0.785 0.233 -1.227 -0.834
H -1.040 -2.140 0.846 0.532 -3.817 6.105
H 1.178 -0.932 1.219 0.044 0.116 0.732
H 1.498 0.519 0.486 2.682 5.573 0.602

C[Si](C)(C)[C@@H]1C[C@@H]1CC(=O)O

Energy above the relaxed shape: 3.578 eV

27
positions, forces
C 0.546 -2.140 -1.977 2.541 -0.120 0.875
Si 0.164 -0.487 -1.020 -2.591 -3.309 -3.850
C 0.343 0.826 -2.342 -2.670 0.087 5.639
C -1.646 -0.891 -0.747 -3.974 2.267 -0.647
C 1.120 -0.366 0.464 -0.668 -1.925 1.280
C 0.847 -1.348 1.720 1.995 2.321 -0.409
C 0.707 0.218 1.755 6.093 -2.527 1.775
C -0.531 0.794 2.104 1.540 4.712 -3.268
C -0.656 2.185 1.446 3.280 1.461 0.866
O -1.311 2.511 0.542 -2.921 -0.131 -2.758
O 0.248 3.151 1.895 0.414 -1.429 1.393
H 1.684 -1.990 -2.273 -1.904 -1.038 0.574
H 0.332 -3.116 -1.415 0.827 1.428 -0.432
H 0.031 -2.292 -2.914 -0.349 0.573 -0.309
H -0.105 1.665 -1.802 0.279 0.537 -0.182
H 1.297 0.993 -2.484 4.895 1.125 -0.932
H -0.170 0.765 -3.188 -2.172 -0.943 -3.564
H -2.264 0.046 -0.413 1.140 -1.192 -0.282
H -1.929 -1.610 0.011 0.438 -0.405 0.236
H -2.373 -1.174 -1.661 2.287 0.371 1.454
H 2.146 -0.567 0.267 0.992 0.962 0.009
H -0.041 -1.872 1.801 -1.581 -0.916 -0.159
H 1.750 -1.853 2.190 -1.279 0.997 -0.819
H 1.644 0.603 2.223 -1.278 0.236 0.086
H -0.700 1.096 3.019 -0.552 0.069 5.277
H -1.259 0.329 1.652 -4.240 -2.802 -1.689
H 0.240 3.936 1.334 -0.544 -0.407 -0.165